Distorted molecules, calculated positions (Å) and forces (eV/Å, ±0.009). Atoms in the order of the SMILES, hydrogens last

NC/N=C\O:

Energy above the relaxed shape: 2.165 eV

N1: at (-0.498, 1.159, 0.475); force (1.561, -2.013, 0.856)
C2: at (-0.272, -0.256, 0.912); force (-0.891, -0.514, 0.680)
N3: at (-0.204, -1.292, -0.103); force (-3.866, -1.308, 7.045)
C4: at (0.361, -1.097, -1.088); force (5.062, 4.753, -10.722)
O5: at (0.976, 0.303, -1.488); force (3.163, -9.750, -6.275)
H6: at (-1.471, 1.149, 0.260); force (-0.659, 1.265, 0.411)
H7: at (-0.125, 1.666, 1.292); force (-1.374, 0.300, -0.855)
H8: at (-1.086, -0.615, 1.563); force (0.359, 0.457, 0.036)
H9: at (0.649, -0.306, 1.463); force (0.420, 0.047, 0.291)
H10: at (0.424, -1.655, -2.079); force (0.118, 0.246, 1.884)
H11: at (0.650, 0.838, -0.931); force (-3.895, 6.519, 6.650)

C=C/C=C(\OC)C(=O)NC(C)=O:

Energy above the relaxed shape: 7.222 eV

C1: at (-3.026, 1.794, 2.212); force (-5.832, 2.909, 3.029)
C2: at (-2.539, 1.310, 1.121); force (-1.349, -2.567, -2.413)
C3: at (-1.223, 0.793, 1.129); force (2.879, 4.168, 4.596)
C4: at (-0.547, 0.427, 0.109); force (1.497, -3.333, -5.174)
O5: at (-1.331, 0.011, -1.136); force (3.066, 2.072, 1.299)
C6: at (-1.733, -1.329, -1.147); force (-1.310, 2.179, 7.530)
C7: at (1.063, 0.147, 0.115); force (-8.312, 1.324, 0.333)
O8: at (1.597, 0.236, 1.127); force (3.700, 0.605, 4.841)
N9: at (1.415, -0.244, -1.027); force (1.188, -2.582, -12.085)
C10: at (2.695, -0.614, -1.547); force (2.109, -1.533, 0.468)
C11: at (3.743, -0.687, -0.384); force (5.180, 0.711, -17.747)
O12: at (2.947, -1.011, -2.708); force (-1.835, 1.686, 3.200)
H13: at (-2.587, 2.064, 3.131); force (1.686, -0.302, 0.607)
H14: at (-4.175, 2.163, 2.454); force (2.625, -1.129, -1.666)
H15: at (-3.177, 1.010, 0.231); force (0.787, 0.796, 1.204)
H16: at (-0.435, 1.283, 2.041); force (-2.451, -1.895, -2.432)
H17: at (-2.291, -1.430, -1.934); force (-2.469, -1.099, -4.915)
H18: at (-0.974, -2.043, -0.929); force (0.431, -0.580, 0.004)
H19: at (-2.620, -1.259, -0.261); force (2.252, -1.375, -1.731)
H20: at (0.730, -0.291, -2.045); force (1.631, 0.582, 4.587)
H21: at (3.444, -1.235, 0.192); force (-5.794, -10.964, 11.160)
H22: at (3.829, 0.123, 0.014); force (1.490, 9.387, 4.229)
H23: at (4.675, -1.111, -0.902); force (-1.169, 0.940, 1.077)

CS(=O)(=O)C=C=CCCl:

Energy above the relaxed shape: 0.307 eV

C1: at (-0.647, -2.256, -1.676); force (0.588, -0.571, 3.160)
S2: at (-0.607, -0.515, -1.636); force (0.015, 0.555, -0.090)
O3: at (-1.686, -0.036, -2.457); force (0.408, -0.044, 0.151)
O4: at (0.754, -0.123, -1.850); force (-0.206, 0.134, -0.149)
C5: at (-1.018, -0.090, 0.033); force (-4.007, -1.301, -1.118)
C6: at (-0.153, 0.293, 0.867); force (2.909, 1.089, 2.005)
C7: at (0.838, 0.714, 1.623); force (-0.884, 0.754, -0.370)
C8: at (1.235, 2.176, 1.678); force (0.328, -1.324, -0.326)
Cl9: at (1.073, 2.810, 3.321); force (-0.039, 0.146, 0.083)
H10: at (-0.424, -2.565, -2.639); force (0.565, -0.486, -1.870)
H11: at (0.106, -2.664, -0.917); force (-0.939, 0.626, -1.184)
H12: at (-1.629, -2.605, -1.400); force (-0.359, -0.019, 0.062)
H13: at (-2.115, -0.191, 0.339); force (1.551, 0.151, -0.729)
H14: at (1.347, 0.042, 2.272); force (0.357, -0.481, 0.332)
H15: at (0.630, 2.727, 0.985); force (-0.198, 0.470, -0.083)
H16: at (2.285, 2.225, 1.388); force (-0.090, 0.299, 0.123)

CCCO/C=C/S(C)(=O)=O:

Energy above the relaxed shape: 5.676 eV

C1: at (-2.679, -0.817, 2.439); force (4.361, 6.886, -4.707)
C2: at (-1.170, -0.921, 2.703); force (-1.705, -7.045, -6.302)
C3: at (-0.251, -0.529, 1.562); force (-0.864, 1.890, 0.624)
O4: at (-0.560, -1.180, 0.387); force (-0.029, 0.139, -4.368)
C5: at (0.033, -0.685, -0.809); force (4.184, 2.350, 3.786)
C6: at (1.209, 0.179, -0.931); force (-4.924, -3.396, 3.533)
S7: at (1.935, 0.373, -2.419); force (2.282, -0.702, -3.859)
C8: at (1.411, 2.119, -2.819); force (-9.461, -13.844, -15.909)
O9: at (3.412, 0.404, -2.261); force (-2.724, 0.204, 0.158)
O10: at (1.423, -0.620, -3.431); force (0.464, 2.642, 2.663)
H11: at (-3.187, -1.040, 3.245); force (-3.060, -1.843, 3.391)
H12: at (-2.726, 0.488, 2.426); force (-0.647, -3.325, -0.247)
H13: at (-2.888, -1.126, 1.368); force (-0.293, -0.011, 1.875)
H14: at (-0.788, -0.774, 3.578); force (1.803, 1.849, 5.195)
H15: at (-1.039, -2.173, 2.665); force (-0.002, 2.677, 0.181)
H16: at (0.759, -0.705, 1.745); force (1.803, -0.466, 0.975)
H17: at (-0.324, 0.528, 1.349); force (-0.183, 0.727, 0.182)
H18: at (-0.237, -1.127, -1.681); force (-1.489, -1.613, -2.110)
H19: at (1.591, 0.566, 0.011); force (0.454, 0.296, -0.643)
H20: at (1.791, 2.580, -2.251); force (8.220, 11.684, 14.211)
H21: at (1.948, 2.213, -3.786); force (-0.488, 0.259, 0.389)
H22: at (0.265, 2.053, -3.051); force (2.296, 0.641, 0.981)

CC(=O)O/C(C)=C/c1ccc(F)cc1:

Energy above the relaxed shape: 6.107 eV

C1: at (-2.261, 3.993, 0.044); force (4.561, -1.890, -7.421)
C2: at (-1.781, 2.494, -0.377); force (-3.733, 10.802, 3.127)
O3: at (-2.627, 1.767, -0.448); force (-6.777, -7.895, -2.204)
O4: at (-0.616, 2.346, -0.110); force (8.796, -2.443, 1.214)
C5: at (-0.159, 1.007, -0.317); force (0.616, 0.142, 0.602)
C6: at (-0.185, 0.680, -1.699); force (-1.255, -0.132, -6.197)
C7: at (0.269, 0.256, 0.694); force (-0.605, 3.807, 1.142)
C8: at (0.772, -1.044, 0.654); force (0.521, -0.122, -0.439)
C9: at (1.926, -1.490, 1.251); force (0.366, 9.112, 4.590)
C10: at (2.348, -2.677, 1.440); force (6.582, -2.618, 2.972)
C11: at (1.780, -3.590, 0.704); force (-2.958, -6.665, -5.604)
F12: at (2.308, -4.906, 0.615); force (-0.411, 1.781, 0.734)
C13: at (0.711, -3.377, -0.221); force (0.088, 4.472, 3.744)
C14: at (0.120, -1.937, -0.050); force (0.296, -8.161, -3.501)
H15: at (-1.586, 4.692, -0.511); force (-0.887, -0.188, -0.187)
H16: at (-3.218, 4.113, -0.192); force (-3.793, 0.513, -0.769)
H17: at (-1.977, 4.217, 0.922); force (1.442, 0.885, 6.915)
H18: at (0.396, -0.209, -2.067); force (-0.215, 0.910, 0.953)
H19: at (0.237, 1.658, -2.473); force (-1.525, -2.794, 2.467)
H20: at (-1.333, 0.350, -2.045); force (2.855, 1.342, 0.747)
H21: at (0.229, 0.775, 1.638); force (0.088, -0.021, 0.408)
H22: at (2.432, -0.679, 2.010); force (-1.046, -1.651, -2.236)
H23: at (3.390, -2.815, 1.993); force (-2.676, -0.174, -1.094)
H24: at (0.084, -4.077, -0.733); force (0.446, -0.543, -0.167)
H25: at (-0.731, -1.993, -0.695); force (-0.772, 1.528, 0.203)

O=CC(C=O)COC(F)(F)F:

Energy above the relaxed shape: 0.266 eV

O1: at (-0.806, 2.600, 1.503); force (-0.008, -0.029, -0.009)
C2: at (-0.822, 1.431, 1.210); force (0.019, 0.014, 0.019)
C3: at (0.449, 0.641, 0.967); force (-0.036, 0.017, -0.028)
C4: at (1.454, 1.454, 0.159); force (0.047, -0.017, -0.026)
O5: at (2.279, 0.935, -0.547); force (-0.025, 0.016, 0.019)
C6: at (0.196, -0.712, 0.351); force (0.090, -0.031, 0.142)
O7: at (-0.524, -0.451, -0.865); force (0.235, -0.580, -0.468)
C8: at (-0.791, -1.532, -1.613); force (1.475, -0.802, -0.484)
F9: at (0.424, -2.236, -2.037); force (-2.902, 1.642, 1.013)
F10: at (-1.450, -1.141, -2.684); force (0.546, -0.332, 0.195)
F11: at (-1.542, -2.425, -0.956); force (0.600, 0.067, -0.342)
H12: at (-1.769, 0.875, 1.116); force (-0.009, 0.012, -0.003)
H13: at (0.907, 0.501, 1.953); force (0.007, -0.013, 0.020)
H14: at (1.384, 2.544, 0.278); force (-0.004, 0.015, 0.006)
H15: at (1.136, -1.211, 0.123); force (-0.037, 0.010, -0.032)
H16: at (-0.414, -1.337, 1.004); force (0.003, 0.009, -0.022)